# Enthalpies of isomers (computed, gas phase, 298.15 K)

## C4H7NO4Si (±0.2 kcal/mol)

isomer: relative enthalpy (kcal/mol)
O=C1OC[C@H]([SiH3])[C@@H]1[N+](=O)[O-]: 0.0
O=C1OC[C@H]([SiH3])[C@H]1[N+](=O)[O-]: 0.4

## C10H17NS (±0.5 kcal/mol)

CC(C)(C)[C@H](N)Cc1cccs1: 0.0
C=C[C@H](S/C=C/N(C)C)C(=C)C: 49.6
C=CC[C@H](C=C)S/C=C/N(C)C: 53.1
C=CC/C=C\S[C@H](C=C)N(C)C: 57.2
C=C[C@H](S/C=C/N(C)C)C1CC1: 58.0

## C10H12O4S (±0.2 kcal/mol)

CS(=O)(=O)[C@H](O)/C=C\Oc1ccccc1: 0.0
CS(=O)(=O)[C@H](O)/C=C/Oc1ccccc1: 0.0

## C16H16N2O4S (±0.3 kcal/mol)

COC(=O)[C@](C)(c1cccc(C=O)c1)[C@H](O)/C=C/c1ncsn1: 0.0
COC(=O)[C@](C)(c1cccc(C=O)c1)[C@@H](O)/C=C/c1ncsn1: 1.0
COC(=O)[C@](C)(c1cccc(C=O)c1)[C@H](O)/C=C\c1ncsn1: 2.8
COC(=O)[C@](C)(c1cccc(C=O)c1)[C@@H](O)/C=C\c1ncsn1: 3.3

## C4H6BNO3 (±0.19 kcal/mol)

N#CC[C@H]1O[C@@H]1B(O)O: 0.0
N#CC[C@H]1O[C@H]1B(O)O: 0.8

## C7H10O3 (±0.5 kcal/mol)

C[C@H](C=O)/C=C/CC(=O)O: 0.0
CC/C=C/[C@H](C=O)C(=O)O: 2.8
O=CC(C=O)/C=C\CCO: 28.4
CO[C@H](C=O)/C=C/C(C)=O: 29.9
COC/C=C\C(C=O)C=O: 39.1
CO/C=C/[C@H](C=O)[C@H]1CO1: 56.7

## C8H14O2 (±0.2 kcal/mol)

CC(=O)C/C=C(/C)CCO: 0.0
CC(=O)C/C=C(\C)CCO: 0.7

## C13H12 (±0.2 kcal/mol)

CC#C/C=C\C=C\c1ccccc1: 0.0
CC#C/C=C/C=C/c1ccccc1: 0.4
CC#C/C=C\C=C/c1ccccc1: 2.7
CC#C/C=C/C=C\c1ccccc1: 2.8